Isomers (computed, gas phase, 298.15 K, from a machine-learned potential, ±1.1 kJ/mol)

C7H12ClN3O4

isomer: ΔH relative to the lowest isomer listed (kJ/mol)
- COC(=O)[C@@H]1C[C@@H]([N+](=O)[O-])[C@H](Cl)N[C@H]1N: 0
- COC(=O)[C@@H]1C[C@@H]([N+](=O)[O-])[C@@H](Cl)N[C@@H]1N: 3
- COC(=O)[C@@H]1C[C@@H]([N+](=O)[O-])[C@H](Cl)N[C@@H]1N: 8
- COC(=O)[C@@H]1C[C@@H]([N+](=O)[O-])[C@@H](Cl)N[C@H]1N: 21

C9H13N5O2

- Cc1nnn(/C=C/[C@@H]2CO[C@@H](C(N)=O)C2)n1: 0
- Cc1nnn(/C=C/[C@@H]2CO[C@H](C(N)=O)C2)n1: 1
- Cc1nnn(/C=C\[C@@H]2CO[C@@H](C(N)=O)C2)n1: 5
- Cc1nnn(/C=C\[C@@H]2CO[C@H](C(N)=O)C2)n1: 6

C14H25N3O2

- O=C(NC1CCNCC1)[C@@H]1CNCC[C@@H]2CCO[C@H]21: 0
- O=C(NC1CCNCC1)[C@@H]1CNCC[C@H]2CCO[C@H]21: 12
- O=C(NC1CCNCC1)[C@@H]1CNCC[C@@H]2CCO[C@@H]21: 19

C11H16N2O

- CN(/C=C/c1ccncc1)CCCO: 0
- CN(/C=C\c1ccncc1)CCCO: 19